Calculated reaction energies (gas phase, 298.15 K, ±2 kJ/mol)

reaction                                                              type                                heat of reaction (kJ/mol)
COC1NC1(N)F + chlorine, ClCl ⇌ NC1(F)NC1OCCl + hydrogen chloride, Cl  chlorination of a saturated carbon  -131